**Conformers (calculated, isolated molecules, atoms numbered as in the SMILES, hydrogens last, ±0.4 kJ/mol)**

COC[C@@](N)(C#N)P(C)C:

conformer	shape	relative energy (kJ/mol)
1	C1-O2-C3-C4 -180°; O2-C3-C4-N5 -60°; C3-C4-N5-H16 170°; C3-C4-P8-C9 -179°	0.00
2	C1-O2-C3-C4 -178°; O2-C3-C4-N5 -54°; C3-C4-N5-H16 -66°; C3-C4-P8-C9 -167°	2.84
3	C1-O2-C3-C4 -179°; O2-C3-C4-N5 -57°; C3-C4-N5-H16 50°; C3-C4-P8-C9 74°	4.75
4	C1-O2-C3-C4 -103°; O2-C3-C4-N5 -52°; C3-C4-N5-H16 -67°; C3-C4-P8-C9 -169°	5.59
5	C1-O2-C3-C4 -179°; O2-C3-C4-N5 -61°; C3-C4-N5-H16 56°; C3-C4-P8-C9 -61°	6.47

FC(F)(F)COc1ccccc1:

conformer	shape	relative energy (kJ/mol)
1	F1-C2-C5-O6 -179°; C2-C5-O6-C7 -180°; C5-O6-C7-C8 -1°	0.00
2	F1-C2-C5-O6 60°; C2-C5-O6-C7 102°; C5-O6-C7-C8 159°	4.55
3	F1-C2-C5-O6 60°; C2-C5-O6-C7 -98°; C5-O6-C7-C8 132°	7.69

N[C@@H]1O[C@@H]1C(F)(F)F:

conformer	shape	relative energy (kJ/mol)
1	H9-N1-C2-O3 -86°; O3-C4-C5-F6 80°	0.00
2	H9-N1-C2-O3 63°; O3-C4-C5-F6 81°	9.94

CS(=O)(=O)c1cc(-c2ccc(Cl)cc2)no1:

conformer	shape	relative energy (kJ/mol)
1	C1-S2-C5-C6 -121°; C6-C7-C8-C9 -6°	0.00
2	C1-S2-C5-C6 -121°; C6-C7-C8-C9 -166°	0.08

C[Si](C)(CCl)[C@@H]1CCOC[C@H]1/N=C/c1ccncc1:

conformer	shape	relative energy (kJ/mol)
1	C1-Si2-C4-Cl5 176°; C1-Si2-C6-C7 79°; C10-C11-N12-C13 -109°; N12-C13-C14-C15 5°; Si2 on C6 equatorial; N12 on C11 equatorial	0.00
2	C1-Si2-C4-Cl5 -58°; C1-Si2-C6-C7 -157°; C10-C11-N12-C13 -111°; N12-C13-C14-C15 -180°; Si2 on C6 equatorial; N12 on C11 equatorial	3.44
3	C1-Si2-C4-Cl5 152°; C1-Si2-C6-C7 -75°; C10-C11-N12-C13 -105°; N12-C13-C14-C15 -4°; Si2 on C6 equatorial; N12 on C11 equatorial	4.80
4	C1-Si2-C4-Cl5 174°; C1-Si2-C6-C7 77°; C10-C11-N12-C13 61°; N12-C13-C14-C15 -174°; Si2 on C6 equatorial; N12 on C11 equatorial	5.77
5	C1-Si2-C4-Cl5 66°; C1-Si2-C6-C7 -161°; C10-C11-N12-C13 63°; N12-C13-C14-C15 2°; Si2 on C6 equatorial; N12 on C11 equatorial	10.67

C[Si](C)(CCl)[C@@H]1CCOC[C@H]1/N=C\c1ccncc1:

conformer	shape	relative energy (kJ/mol)
1	C1-Si2-C4-Cl5 62°; C1-Si2-C6-C7 -42°; C10-C11-N12-C13 -107°; N12-C13-C14-C15 44°; Si2 on C6 equatorial; N12 on C11 equatorial	0.00
2	C1-Si2-C4-Cl5 123°; C1-Si2-C6-C7 -46°; C10-C11-N12-C13 -111°; N12-C13-C14-C15 47°; Si2 on C6 equatorial; N12 on C11 equatorial	2.59
3	C1-Si2-C4-Cl5 63°; C1-Si2-C6-C7 71°; C10-C11-N12-C13 -113°; N12-C13-C14-C15 49°; Si2 on C6 equatorial; N12 on C11 equatorial	3.85
4	C1-Si2-C4-Cl5 -64°; C1-Si2-C6-C7 159°; C10-C11-N12-C13 -89°; N12-C13-C14-C15 122°; Si2 on C6 equatorial; N12 on C11 equatorial	6.30